## Molecules in contact, calculated (gas phase, best geometry found, against the relaxed molecules far apart, machine-learned potential, ±0.1 kcal/mol)

pair: binding energy (kcal/mol)
- NCCC(O)O with CC=O (acetaldehyde): 3.7
- Br[C@@H]1C=N1 with CN (methylamine): 5.8
- CO[C@@H]1CC1=O with CSC (dimethyl sulfide): 5.8
- CC/C=C/N with CO (methanol): 6.3
- O=C[O-] (formate) with NN (hydrazine): 18.9
- C[SiH2]S with CC(N)=O (acetamide): 7.1
- ClC(Cl)Br with NC=O (formamide): 6.8
- CO[P@@H]C with F (hydrogen fluoride): 9.3

22
NCCC(O)O and CC=O, binding energy 3.7 kcal/mol
N 0.9631 2.4196 -0.9292
C 2.0269 1.4201 -0.8924
C 1.5152 0.0873 -0.3688
C 0.6700 -0.6655 -1.3760
O -0.5122 -0.0131 -1.7350
O 0.3939 -1.9343 -0.8095
H 0.2409 2.1219 -1.5718
H 1.3243 3.3020 -1.2643
H 2.5073 1.2541 -1.8664
H 2.8017 1.7838 -0.2175
H 0.9273 0.2556 0.5359
H 2.3588 -0.5538 -0.1102
H 1.2228 -0.7877 -2.3112
H -1.0384 0.1131 -0.9269
H -0.1557 -2.4028 -1.4429
C -2.4964 -0.9960 2.7437
C -1.7739 -0.8009 1.4520
O -2.0444 0.0776 0.6604
H -1.7871 -0.8948 3.5663
H -2.8903 -2.0119 2.7880
H -3.2988 -0.2729 2.8501
H -0.9551 -1.5015 1.2256

13
Br[C@@H]1C=N1 and CN, binding energy 5.8 kcal/mol
Br -1.6068 0.9818 -2.4455
C 0.2609 1.3209 -2.1166
C 0.7947 1.2100 -0.7958
N 0.6120 2.4101 -1.1532
H 0.8290 1.2181 -3.0271
H 1.0867 0.6117 0.0610
C -0.7935 -1.0507 1.0951
N 0.6013 -0.9590 1.5358
H -0.8202 -1.2861 0.0327
H -1.3856 -1.7980 1.6269
H -1.2728 -0.0821 1.2225
H 1.0535 -1.8588 1.4474
H 0.6406 -0.7180 2.5168

21
CO[C@@H]1CC1=O and CSC, binding energy 5.8 kcal/mol
C -0.6320 -1.2167 2.7802
O 0.3769 -1.8677 2.0234
C 0.4056 -1.3948 0.7183
C 1.7919 -1.4165 0.0194
C 1.1675 -0.1585 0.4502
O 1.3027 1.0148 0.6639
H -0.4500 -0.1415 2.8248
H -1.6192 -1.3956 2.3462
H -0.5969 -1.6375 3.7801
H -0.4471 -1.6481 0.0953
H 1.7910 -1.6832 -1.0276
H 2.6254 -1.7754 0.6097
C -1.7134 1.0953 -0.9586
S -0.6244 0.4043 -2.2138
C 0.4454 1.8308 -2.4523
H -1.1397 1.3914 -0.0819
H -2.4277 0.3224 -0.6835
H -2.2560 1.9507 -1.3558
H 1.1753 1.5656 -3.2132
H -0.1349 2.6832 -2.7995
H 0.9597 2.0771 -1.5254